Tautomeric equilibria, computed (isolated molecules, 298.15 K, ±2 kJ/mol):

tautomer A: tautomer B; ΔH (A to B) (kJ/mol); ΔG (A to B) (kJ/mol); B at equilibrium (%)
NCNC(=O)C(N)[N+](=O)[O-]: NCN=C(O)C(N)[N+](=O)[O-]; 51.6; 53.5; <1
NCNC(=O)C(N)[N+](=O)[O-]: NCNC(=O)C(N)=[N+]([O-])O; 20.2; 21.7; <1
NCNC(=O)C(N)[N+](=O)[O-]: N=C(C(O)NCN)[N+](=O)[O-]; 111.1; 113.2; <1
NCNC(=O)C(N)[N+](=O)[O-]: NCNC(O)=C(N)[N+](=O)[O-]; 39.4; 41.7; <1
Nc1ccc(C(N)C(=O)NCC2CCC2)cc1: N=C(c1ccc(N)cc1)C(O)NCC1CCC1; 78.5; 79.6; <1
Nc1ccc(C(N)C(=O)NCC2CCC2)cc1: N=C1C=CC(C(N)C(O)=NCC2CCC2)C=C1; 150.4; 151.6; <1
Nc1ccc(C(N)C(=O)NCC2CCC2)cc1: Nc1ccc(C(N)C(O)=NCC2CCC2)cc1; 58.0; 59.5; <1
Nc1ccc(C(N)C(=O)NCC2CCC2)cc1: N=C1C=CC(C(N)C(=O)NCC2CCC2)C=C1; 93.6; 95.2; <1